# Effects of one substituent (calculated, isolated molecules, 298.15 K, from a machine-learned potential, ±0.02 eV)

## Bond dissociation enthalpy

substituent: molecule, product, bond dissociation enthalpy (eV)
formyl: O=CCCCCS, [CH2]CC=O + [CH2]CS, 3.824
fluoro: FCCCCS, [CH2]CF + [CH2]CS, 3.879
tert-butyl: CC(C)(C)CCCCS, [CH2]CC(C)(C)C + [CH2]CS, 3.798
carbamoyl: NC(=O)CCCCS, [CH2]CC(N)=O + [CH2]CS, 3.870
isopropyl: CC(C)CCCCS, [CH2]CC(C)C + [CH2]CS, 3.816
acetamido: CC(=O)NCCCCS, [CH2]CNC(C)=O + [CH2]CS, 3.849
nitro: O=[N+]([O-])CCCCS, [CH2]C[N+](=O)[O-] + [CH2]CS, 3.915
chloro: SCCCCCl, [CH2]CS + [CH2]CCl, 3.834
ethynyl: C#CCCCCS, C#CC[CH2] + [CH2]CS, 3.878
methyl: CCCCCS, [CH2]CC + [CH2]CS, 3.822
cyano: N#CCCCCS, [CH2]CC#N + [CH2]CS, 3.899
methylthio: CSCCCCS, [CH2]CSC + [CH2]CS, 3.801
H: CCCCS, [CH2]C + [CH2]CS, 3.806
mercapto: SCCCCS, [CH2]CS + [CH2]CS, 3.789
aminomethyl: NCCCCCS, [CH2]CCN + [CH2]CS, 3.811
cyclopropyl: SCCCCC1CC1, [CH2]CS + [CH2]CC1CC1, 3.818
carboxy: O=C(O)CCCCS, [CH2]CC(=O)O + [CH2]CS, 3.843
vinyl: C=CCCCCS, [CH2]CC=C + [CH2]CS, 3.831
trifluoromethyl: FC(F)(F)CCCCS, [CH2]CC(F)(F)F + [CH2]CS, 3.859
hydroxymethyl: OCCCCCS, [CH2]CCO + [CH2]CS, 3.819
bromo: SCCCCBr, [CH2]CS + [CH2]CBr, 3.757
benzyl: SCCCCCc1ccccc1, [CH2]CS + [CH2]CCc1ccccc1, 3.832
hydroxy: OCCCCS, [CH2]CO + [CH2]CS, 3.836
acetyl: CC(=O)CCCCS, [CH2]CC(C)=O + [CH2]CS, 3.837
acetoxy: CC(=O)OCCCCS, [CH2]COC(C)=O + [CH2]CS, 3.895
phenyl: SCCCCc1ccccc1, [CH2]CS + [CH2]Cc1ccccc1, 3.856
methoxycarbonyl: COC(=O)CCCCS, [CH2]CC(=O)OC + [CH2]CS, 3.837
amino: NCCCCS, [CH2]CN + [CH2]CS, 3.835
ethyl: CCCCCCS, [CH2]CCC + [CH2]CS, 3.821
methylsulfonyl: CS(=O)(=O)CCCCS, [CH2]CS(C)(=O)=O + [CH2]CS, 3.793
dimethylamino: CN(C)CCCCS, [CH2]CN(C)C + [CH2]CS, 3.816
methoxy: COCCCCS, [CH2]COC + [CH2]CS, 3.867

## Imine formation with methylamine with CN

substituent: molecule, product, reaction enthalpy (eV)
dimethylamino: CN(C)CC(=O)CON=O, CN=C(CON=O)CN(C)C + O, -0.012
H: CC(=O)CON=O, CN=C(C)CON=O + O, -0.058
fluoro: O=NOCC(=O)CF, CN=C(CF)CON=O + O, -0.032
phenyl: O=NOCC(=O)Cc1ccccc1, CN=C(CON=O)Cc1ccccc1 + O, -0.047
amino: NCC(=O)CON=O, CN=C(CN)CON=O + O, 0.018
bromo: O=NOCC(=O)CBr, CN=C(CBr)CON=O + O, -0.099
mercapto: O=NOCC(=O)CS, CN=C(CS)CON=O + O, -0.089

## Loss of hydrogen from the alcohol

substituent: molecule, product, reaction enthalpy (eV)
amino: CS(=O)(=O)CC(O)CN, CS(=O)(=O)CC(=O)CN + [H][H], 0.775
nitro: CS(=O)(=O)CC(O)C[N+](=O)[O-], CS(=O)(=O)CC(=O)C[N+](=O)[O-] + [H][H], 0.924
phenyl: CS(=O)(=O)CC(O)Cc1ccccc1, CS(=O)(=O)CC(=O)Cc1ccccc1 + [H][H], 0.761
aminomethyl: CS(=O)(=O)CC(O)CCN, CS(=O)(=O)CC(=O)CCN + [H][H], 0.773
acetoxy: CC(=O)OCC(O)CS(C)(=O)=O, CC(=O)OCC(=O)CS(C)(=O)=O + [H][H], 0.772
methylsulfonyl: CS(=O)(=O)CC(O)CS(C)(=O)=O, CS(=O)(=O)CC(=O)CS(C)(=O)=O + [H][H], 0.838
carboxy: CS(=O)(=O)CC(O)CC(=O)O, CS(=O)(=O)CC(=O)CC(=O)O + [H][H], 0.853
methoxy: COCC(O)CS(C)(=O)=O, COCC(=O)CS(C)(=O)=O + [H][H], 0.839
vinyl: C=CCC(O)CS(C)(=O)=O, C=CCC(=O)CS(C)(=O)=O + [H][H], 0.764
bromo: CS(=O)(=O)CC(O)CBr, CS(=O)(=O)CC(=O)CBr + [H][H], 0.846
H: CC(O)CS(C)(=O)=O, CC(=O)CS(C)(=O)=O + [H][H], 0.716
dimethylamino: CN(C)CC(O)CS(C)(=O)=O, CN(C)CC(=O)CS(C)(=O)=O + [H][H], 0.809
trifluoromethyl: CS(=O)(=O)CC(O)CC(F)(F)F, CS(=O)(=O)CC(=O)CC(F)(F)F + [H][H], 0.850
carbamoyl: CS(=O)(=O)CC(O)CC(N)=O, CS(=O)(=O)CC(=O)CC(N)=O + [H][H], 0.865
cyclopropyl: CS(=O)(=O)CC(O)CC1CC1, CS(=O)(=O)CC(=O)CC1CC1 + [H][H], 0.717
mercapto: CS(=O)(=O)CC(O)CS, CS(=O)(=O)CC(=O)CS + [H][H], 0.766
methyl: CCC(O)CS(C)(=O)=O, CCC(=O)CS(C)(=O)=O + [H][H], 0.697
methylthio: CSCC(O)CS(C)(=O)=O, CSCC(=O)CS(C)(=O)=O + [H][H], 0.739
ethynyl: C#CCC(O)CS(C)(=O)=O, C#CCC(=O)CS(C)(=O)=O + [H][H], 0.831
methoxycarbonyl: COC(=O)CC(O)CS(C)(=O)=O, COC(=O)CC(=O)CS(C)(=O)=O + [H][H], 0.842
acetyl: CC(=O)CC(O)CS(C)(=O)=O, CC(=O)CC(=O)CS(C)(=O)=O + [H][H], 0.820
acetamido: CC(=O)NCC(O)CS(C)(=O)=O, CC(=O)NCC(=O)CS(C)(=O)=O + [H][H], 0.839
cyano: CS(=O)(=O)CC(O)CC#N, CS(=O)(=O)CC(=O)CC#N + [H][H], 0.886
benzyl: CS(=O)(=O)CC(O)CCc1ccccc1, CS(=O)(=O)CC(=O)CCc1ccccc1 + [H][H], 0.675
fluoro: CS(=O)(=O)CC(O)CF, CS(=O)(=O)CC(=O)CF + [H][H], 0.888
chloro: CS(=O)(=O)CC(O)CCl, CS(=O)(=O)CC(=O)CCl + [H][H], 0.876
formyl: CS(=O)(=O)CC(O)CC=O, CS(=O)(=O)CC(=O)CC=O + [H][H], 0.837
tert-butyl: CC(C)(C)CC(O)CS(C)(=O)=O, CC(C)(C)CC(=O)CS(C)(=O)=O + [H][H], 0.668
isopropyl: CC(C)CC(O)CS(C)(=O)=O, CC(C)CC(=O)CS(C)(=O)=O + [H][H], 0.697
ethyl: CCCC(O)CS(C)(=O)=O, CCCC(=O)CS(C)(=O)=O + [H][H], 0.669